Effects of one substituent, calculated (isolated molecules)

Length of the C#C bond

{"substituent": "methoxycarbonyl", "molecule": "CCC#CCC(=O)OC", "length_of_the_c_c_bond_angstrom": 1.205}
{"substituent": "vinyl", "molecule": "C=CCC#CCC", "length_of_the_c_c_bond_angstrom": 1.207}
{"substituent": "nitro", "molecule": "CCC#CC[N+](=O)[O-]", "length_of_the_c_c_bond_angstrom": 1.205}
{"substituent": "methylsulfonyl", "molecule": "CCC#CCS(C)(=O)=O", "length_of_the_c_c_bond_angstrom": 1.206}
{"substituent": "mercapto", "molecule": "CCC#CCS", "length_of_the_c_c_bond_angstrom": 1.207}
{"substituent": "methylthio", "molecule": "CCC#CCSC", "length_of_the_c_c_bond_angstrom": 1.207}
{"substituent": "hydroxy", "molecule": "CCC#CCO", "length_of_the_c_c_bond_angstrom": 1.207}
{"substituent": "hydroxymethyl", "molecule": "CCC#CCCO", "length_of_the_c_c_bond_angstrom": 1.208}
{"substituent": "chloro", "molecule": "CCC#CCCl", "length_of_the_c_c_bond_angstrom": 1.206}
{"substituent": "acetoxy", "molecule": "CCC#CCOC(C)=O", "length_of_the_c_c_bond_angstrom": 1.206}
{"substituent": "fluoro", "molecule": "CCC#CCF", "length_of_the_c_c_bond_angstrom": 1.206}
{"substituent": "ethyl", "molecule": "CCC#CCCC", "length_of_the_c_c_bond_angstrom": 1.207}
{"substituent": "dimethylamino", "molecule": "CCC#CCN(C)C", "length_of_the_c_c_bond_angstrom": 1.208}
{"substituent": "phenyl", "molecule": "CCC#CCc1ccccc1", "length_of_the_c_c_bond_angstrom": 1.207}
{"substituent": "carboxy", "molecule": "CCC#CCC(=O)O", "length_of_the_c_c_bond_angstrom": 1.205}
{"substituent": "cyano", "molecule": "CCC#CCC#N", "length_of_the_c_c_bond_angstrom": 1.205}
{"substituent": "bromo", "molecule": "CCC#CCBr", "length_of_the_c_c_bond_angstrom": 1.207}
{"substituent": "aminomethyl", "molecule": "CCC#CCCN", "length_of_the_c_c_bond_angstrom": 1.208}
{"substituent": "acetamido", "molecule": "CCC#CCNC(C)=O", "length_of_the_c_c_bond_angstrom": 1.206}
{"substituent": "benzyl", "molecule": "CCC#CCCc1ccccc1", "length_of_the_c_c_bond_angstrom": 1.207}
{"substituent": "carbamoyl", "molecule": "CCC#CCC(N)=O", "length_of_the_c_c_bond_angstrom": 1.208}
{"substituent": "ethynyl", "molecule": "C#CCC#CCC", "length_of_the_c_c_bond_angstrom": 1.206}
{"substituent": "amino", "molecule": "CCC#CCN", "length_of_the_c_c_bond_angstrom": 1.208}
{"substituent": "H", "molecule": "CC#CCC", "length_of_the_c_c_bond_angstrom": 1.206}
{"substituent": "tert-butyl", "molecule": "CCC#CCC(C)(C)C", "length_of_the_c_c_bond_angstrom": 1.207}
{"substituent": "isopropyl", "molecule": "CCC#CCC(C)C", "length_of_the_c_c_bond_angstrom": 1.207}
{"substituent": "cyclopropyl", "molecule": "CCC#CCC1CC1", "length_of_the_c_c_bond_angstrom": 1.207}
{"substituent": "formyl", "molecule": "CCC#CCC=O", "length_of_the_c_c_bond_angstrom": 1.207}
{"substituent": "trifluoromethyl", "molecule": "CCC#CCC(F)(F)F", "length_of_the_c_c_bond_angstrom": 1.205}
{"substituent": "acetyl", "molecule": "CCC#CCC(C)=O", "length_of_the_c_c_bond_angstrom": 1.207}
{"substituent": "methoxy", "molecule": "CCC#CCOC", "length_of_the_c_c_bond_angstrom": 1.207}
{"substituent": "methyl", "molecule": "CCC#CCC", "length_of_the_c_c_bond_angstrom": 1.207}

Length of the C-C bond

{"substituent": "4-methylphenyl", "molecule": "Cc1ccc(CC(N)=S)cc1", "length_of_the_c_c_bond_angstrom": 1.521}
{"substituent": "fluoro", "molecule": "NC(=S)CF", "length_of_the_c_c_bond_angstrom": 1.508}
{"substituent": "nitro", "molecule": "NC(=S)C[N+](=O)[O-]", "length_of_the_c_c_bond_angstrom": 1.517}
{"substituent": "acetoxy", "molecule": "CC(=O)OCC(N)=S", "length_of_the_c_c_bond_angstrom": 1.515}
{"substituent": "bromo", "molecule": "NC(=S)CBr", "length_of_the_c_c_bond_angstrom": 1.510}
{"substituent": "trifluoromethyl", "molecule": "NC(=S)CC(F)(F)F", "length_of_the_c_c_bond_angstrom": 1.514}
{"substituent": "phenoxy", "molecule": "NC(=S)COc1ccccc1", "length_of_the_c_c_bond_angstrom": 1.517}
{"substituent": "acetamido", "molecule": "CC(=O)NCC(N)=S", "length_of_the_c_c_bond_angstrom": 1.519}
{"substituent": "isopropenyl", "molecule": "C=C(C)CC(N)=S", "length_of_the_c_c_bond_angstrom": 1.518}
{"substituent": "cyano", "molecule": "N#CCC(N)=S", "length_of_the_c_c_bond_angstrom": 1.524}
{"substituent": "dimethylphosphino", "molecule": "CP(C)CC(N)=S", "length_of_the_c_c_bond_angstrom": 1.502}
{"substituent": "isopropyl", "molecule": "CC(C)CC(N)=S", "length_of_the_c_c_bond_angstrom": 1.507}
{"substituent": "fluoromethyl", "molecule": "NC(=S)CCF", "length_of_the_c_c_bond_angstrom": 1.511}
{"substituent": "carboxymethyl", "molecule": "NC(=S)CCC(=O)O", "length_of_the_c_c_bond_angstrom": 1.512}
{"substituent": "hydroxymethyl", "molecule": "NC(=S)CCO", "length_of_the_c_c_bond_angstrom": 1.511}
{"substituent": "benzyl", "molecule": "NC(=S)CCc1ccccc1", "length_of_the_c_c_bond_angstrom": 1.508}
{"substituent": "cyclopropyl", "molecule": "NC(=S)CC1CC1", "length_of_the_c_c_bond_angstrom": 1.514}
{"substituent": "cyclobutyl", "molecule": "NC(=S)CC1CCC1", "length_of_the_c_c_bond_angstrom": 1.507}
{"substituent": "carbamoyl", "molecule": "NC(=O)CC(N)=S", "length_of_the_c_c_bond_angstrom": 1.517}
{"substituent": "4-pyridyl", "molecule": "NC(=S)Cc1ccncc1", "length_of_the_c_c_bond_angstrom": 1.520}
{"substituent": "methylsulfonyl", "molecule": "CS(=O)(=O)CC(N)=S", "length_of_the_c_c_bond_angstrom": 1.512}
{"substituent": "chloromethyl", "molecule": "NC(=S)CCCl", "length_of_the_c_c_bond_angstrom": 1.511}
{"substituent": "propargyl", "molecule": "C#CCCC(N)=S", "length_of_the_c_c_bond_angstrom": 1.510}
{"substituent": "trimethylsilyl", "molecule": "C[Si](C)(C)CC(N)=S", "length_of_the_c_c_bond_angstrom": 1.490}
{"substituent": "acetyl", "molecule": "CC(=O)CC(N)=S", "length_of_the_c_c_bond_angstrom": 1.515}
{"substituent": "trifluoromethoxy", "molecule": "NC(=S)COC(F)(F)F", "length_of_the_c_c_bond_angstrom": 1.508}
{"substituent": "mercapto", "molecule": "NC(=S)CS", "length_of_the_c_c_bond_angstrom": 1.516}
{"substituent": "chloro", "molecule": "NC(=S)CCl", "length_of_the_c_c_bond_angstrom": 1.512}
{"substituent": "2-hydroxyethyl", "molecule": "NC(=S)CCCO", "length_of_the_c_c_bond_angstrom": 1.508}
{"substituent": "methoxycarbonyl", "molecule": "COC(=O)CC(N)=S", "length_of_the_c_c_bond_angstrom": 1.517}
{"substituent": "propynyl", "molecule": "CC#CCC(N)=S", "length_of_the_c_c_bond_angstrom": 1.522}
{"substituent": "formyl", "molecule": "NC(=S)CC=O", "length_of_the_c_c_bond_angstrom": 1.514}
{"substituent": "2-oxopropyl", "molecule": "CC(=O)CCC(N)=S", "length_of_the_c_c_bond_angstrom": 1.512}
{"substituent": "4-fluorophenyl", "molecule": "NC(=S)Cc1ccc(F)cc1", "length_of_the_c_c_bond_angstrom": 1.521}
{"substituent": "ethynyl", "molecule": "C#CCC(N)=S", "length_of_the_c_c_bond_angstrom": 1.522}
{"substituent": "4-methoxyphenyl", "molecule": "COc1ccc(CC(N)=S)cc1", "length_of_the_c_c_bond_angstrom": 1.521}
{"substituent": "difluoromethyl", "molecule": "NC(=S)CC(F)F", "length_of_the_c_c_bond_angstrom": 1.511}
{"substituent": "phenyl", "molecule": "NC(=S)Cc1ccccc1", "length_of_the_c_c_bond_angstrom": 1.521}
{"substituent": "vinyl", "molecule": "C=CCC(N)=S", "length_of_the_c_c_bond_angstrom": 1.518}
{"substituent": "ethyl", "molecule": "CCCC(N)=S", "length_of_the_c_c_bond_angstrom": 1.506}

Length of the N-S bond

{"substituent": "fluoro", "molecule": "CC(=O)Oc1cccc(S(=O)(=O)NCF)c1", "length_of_the_n_s_bond_angstrom": 1.644}
{"substituent": "acetyl", "molecule": "CC(=O)CNS(=O)(=O)c1cccc(OC(C)=O)c1", "length_of_the_n_s_bond_angstrom": 1.637}
{"substituent": "carboxy", "molecule": "CC(=O)Oc1cccc(S(=O)(=O)NCC(=O)O)c1", "length_of_the_n_s_bond_angstrom": 1.637}
{"substituent": "cyano", "molecule": "CC(=O)Oc1cccc(S(=O)(=O)NCC#N)c1", "length_of_the_n_s_bond_angstrom": 1.648}
{"substituent": "aminomethyl", "molecule": "CC(=O)Oc1cccc(S(=O)(=O)NCCN)c1", "length_of_the_n_s_bond_angstrom": 1.622}
{"substituent": "formyl", "molecule": "CC(=O)Oc1cccc(S(=O)(=O)NCC=O)c1", "length_of_the_n_s_bond_angstrom": 1.641}
{"substituent": "nitro", "molecule": "CC(=O)Oc1cccc(S(=O)(=O)NC[N+](=O)[O-])c1", "length_of_the_n_s_bond_angstrom": 1.653}
{"substituent": "cyclopropyl", "molecule": "CC(=O)Oc1cccc(S(=O)(=O)NCC2CC2)c1", "length_of_the_n_s_bond_angstrom": 1.630}
{"substituent": "hydroxy", "molecule": "CC(=O)Oc1cccc(S(=O)(=O)NCO)c1", "length_of_the_n_s_bond_angstrom": 1.640}
{"substituent": "chloro", "molecule": "CC(=O)Oc1cccc(S(=O)(=O)NCCl)c1", "length_of_the_n_s_bond_angstrom": 1.645}
{"substituent": "methylthio", "molecule": "CSCNS(=O)(=O)c1cccc(OC(C)=O)c1", "length_of_the_n_s_bond_angstrom": 1.634}
{"substituent": "H", "molecule": "CNS(=O)(=O)c1cccc(OC(C)=O)c1", "length_of_the_n_s_bond_angstrom": 1.630}
{"substituent": "vinyl", "molecule": "C=CCNS(=O)(=O)c1cccc(OC(C)=O)c1", "length_of_the_n_s_bond_angstrom": 1.632}
{"substituent": "isopropyl", "molecule": "CC(=O)Oc1cccc(S(=O)(=O)NCC(C)C)c1", "length_of_the_n_s_bond_angstrom": 1.630}
{"substituent": "bromo", "molecule": "CC(=O)Oc1cccc(S(=O)(=O)NCBr)c1", "length_of_the_n_s_bond_angstrom": 1.646}
{"substituent": "amino", "molecule": "CC(=O)Oc1cccc(S(=O)(=O)NCN)c1", "length_of_the_n_s_bond_angstrom": 1.621}
{"substituent": "methoxy", "molecule": "COCNS(=O)(=O)c1cccc(OC(C)=O)c1", "length_of_the_n_s_bond_angstrom": 1.622}
{"substituent": "ethyl", "molecule": "CCCNS(=O)(=O)c1cccc(OC(C)=O)c1", "length_of_the_n_s_bond_angstrom": 1.630}
{"substituent": "mercapto", "molecule": "CC(=O)Oc1cccc(S(=O)(=O)NCS)c1", "length_of_the_n_s_bond_angstrom": 1.642}
{"substituent": "dimethylamino", "molecule": "CC(=O)Oc1cccc(S(=O)(=O)NCN(C)C)c1", "length_of_the_n_s_bond_angstrom": 1.629}
{"substituent": "carbamoyl", "molecule": "CC(=O)Oc1cccc(S(=O)(=O)NCC(N)=O)c1", "length_of_the_n_s_bond_angstrom": 1.635}
{"substituent": "methyl", "molecule": "CCNS(=O)(=O)c1cccc(OC(C)=O)c1", "length_of_the_n_s_bond_angstrom": 1.631}
{"substituent": "ethynyl", "molecule": "C#CCNS(=O)(=O)c1cccc(OC(C)=O)c1", "length_of_the_n_s_bond_angstrom": 1.637}
{"substituent": "hydroxymethyl", "molecule": "CC(=O)Oc1cccc(S(=O)(=O)NCCO)c1", "length_of_the_n_s_bond_angstrom": 1.633}